Effects of one substituent, calculated (gas phase, 298.15 K, ±0.02 eV)

Deprotonation enthalpy

substituent: molecule, product, deprotonation enthalpy (eV)
4-nitrophenyl: CS(=O)(=O)Cc1ccc([N+](=O)[O-])cc1, CS(=O)(=O)[CH-]c1ccc([N+](=O)[O-])cc1, 14.487
formyl: CS(=O)(=O)CC=O, CS(=O)(=O)[CH-]C=O, 14.492
carboxy: CS(=O)(=O)CC(=O)O, CS(=O)(=O)[CH-]C(=O)O, 14.518
methylsulfonyl: CS(=O)(=O)CS(C)(=O)=O, CS(=O)(=O)[CH-]S(C)(=O)=O, 14.555
4-cyanophenyl: CS(=O)(=O)Cc1ccc(C#N)cc1, CS(=O)(=O)[CH-]c1ccc(C#N)cc1, 14.649
acetyl: CC(=O)CS(C)(=O)=O, CC(=O)[CH-]S(C)(=O)=O, 14.774
methoxycarbonyl: COC(=O)CS(C)(=O)=O, COC(=O)[CH-]S(C)(=O)=O, 14.819
methylsulfinyl: CS(=O)CS(C)(=O)=O, CS(=O)[CH-]S(C)(=O)=O, 14.835
4-(trifluoromethyl)phenyl: CS(=O)(=O)Cc1ccc(C(F)(F)F)cc1, CS(=O)(=O)[CH-]c1ccc(C(F)(F)F)cc1, 14.846
carbamoyl: CS(=O)(=O)CC(N)=O, CS(=O)(=O)[CH-]C(N)=O, 14.849
difluoromethyl: CS(=O)(=O)CC(F)F, CS(=O)(=O)[CH-]C(F)F, 15.152
ethynyl: C#CCS(C)(=O)=O, C#C[CH-]S(C)(=O)=O, 15.152
silyl: CS(=O)(=O)C[SiH3], CS(=O)(=O)[CH-][SiH3], 15.202
2-thienyl: CS(=O)(=O)Cc1cccs1, CS(=O)(=O)[CH-]c1cccs1, 15.216
4-fluorophenyl: CS(=O)(=O)Cc1ccc(F)cc1, CS(=O)(=O)[CH-]c1ccc(F)cc1, 15.226
carboxymethyl: CS(=O)(=O)CCC(=O)O, CS(=O)(=O)[CH-]CC(=O)O, 15.257
2-furyl: CS(=O)(=O)Cc1ccco1, CS(=O)(=O)[CH-]c1ccco1, 15.268
propynyl: CC#CCS(C)(=O)=O, CC#C[CH-]S(C)(=O)=O, 15.359
4-methylphenyl: Cc1ccc(CS(C)(=O)=O)cc1, Cc1ccc([CH-]S(C)(=O)=O)cc1, 15.360
fluoromethyl: CS(=O)(=O)CCF, CS(=O)(=O)[CH-]CF, 15.366
cyanomethyl: CS(=O)(=O)CCC#N, CS(=O)(=O)[CH-]CC#N, 15.388
4-methoxyphenyl: COc1ccc(CS(C)(=O)=O)cc1, COc1ccc([CH-]S(C)(=O)=O)cc1, 15.426
isopropenyl: C=C(C)CS(C)(=O)=O, C=C(C)[CH-]S(C)(=O)=O, 15.479
4-aminophenyl: CS(=O)(=O)Cc1ccc(N)cc1, CS(=O)(=O)[CH-]c1ccc(N)cc1, 15.507
acetamido: CC(=O)NCS(C)(=O)=O, CC(=O)N[CH-]S(C)(=O)=O, 15.562
phenoxy: CS(=O)(=O)COc1ccccc1, CS(=O)(=O)[CH-]Oc1ccccc1, 15.603
hydroxymethyl: CS(=O)(=O)CCO, CS(=O)(=O)[CH-]CO, 15.625
2-oxopropyl: CC(=O)CCS(C)(=O)=O, CC(=O)C[CH-]S(C)(=O)=O, 15.685
propargyl: C#CCCS(C)(=O)=O, C#CC[CH-]S(C)(=O)=O, 15.778
aminomethyl: CS(=O)(=O)CCN, CS(=O)(=O)[CH-]CN, 15.791
benzyl: CS(=O)(=O)CCc1ccccc1, CS(=O)(=O)[CH-]Cc1ccccc1, 15.847
allyl: C=CCCS(C)(=O)=O, C=CC[CH-]S(C)(=O)=O, 15.872
cyclobutyl: CS(=O)(=O)CC1CCC1, CS(=O)(=O)[CH-]C1CCC1, 15.875
isopropyl: CC(C)CS(C)(=O)=O, CC(C)[CH-]S(C)(=O)=O, 15.953
dimethylamino: CN(C)CS(C)(=O)=O, CN(C)[CH-]S(C)(=O)=O, 15.988
methoxy: COCS(C)(=O)=O, CO[CH-]S(C)(=O)=O, 15.991
ethyl: CCCS(C)(=O)=O, CC[CH-]S(C)(=O)=O, 16.017
methyl: CCS(C)(=O)=O, C[CH-]S(C)(=O)=O, 16.077
hydroxy: CS(=O)(=O)CO, CS(=O)(=O)[CH-]O, 16.079
amino: CS(=O)(=O)CN, CS(=O)(=O)[CH-]N, 16.085

Proton affinity

substituent: molecule, product, proton affinity (eV)
nitro: O=[N+]([O-])c1nc(CO)co1, O=[N+]([O-])c1[nH+]c(CO)co1, 8.682
cyano: N#Cc1nc(CO)co1, N#Cc1[nH+]c(CO)co1, 8.734
trifluoromethyl: OCc1coc(C(F)(F)F)n1, OCc1coc(C(F)(F)F)[nH+]1, 8.906
fluoro: OCc1coc(F)n1, OCc1coc(F)[nH+]1, 8.939
formyl: O=Cc1nc(CO)co1, O=Cc1[nH+]c(CO)co1, 9.109
methylsulfonyl: CS(=O)(=O)c1nc(CO)co1, CS(=O)(=O)c1[nH+]c(CO)co1, 9.122
chloro: OCc1coc(Cl)n1, OCc1coc(Cl)[nH+]1, 9.153
carboxy: O=C(O)c1nc(CO)co1, O=C(O)c1[nH+]c(CO)co1, 9.196
bromo: OCc1coc(Br)n1, OCc1coc(Br)[nH+]1, 9.216
H: OCc1cocn1, OCc1coc[nH+]1, 9.289
acetyl: CC(=O)c1nc(CO)co1, CC(=O)c1[nH+]c(CO)co1, 9.312
carbamoyl: NC(=O)c1nc(CO)co1, NC(=O)c1[nH+]c(CO)co1, 9.320
hydroxy: OCc1coc(O)n1, OCc1coc(O)[nH+]1, 9.366
ethynyl: C#Cc1nc(CO)co1, C#Cc1[nH+]c(CO)co1, 9.370
methoxycarbonyl: COC(=O)c1nc(CO)co1, COC(=O)c1[nH+]c(CO)co1, 9.376
mercapto: OCc1coc(S)n1, OCc1coc(S)[nH+]1, 9.405
methoxy: COc1nc(CO)co1, COc1[nH+]c(CO)co1, 9.558
vinyl: C=Cc1nc(CO)co1, C=Cc1[nH+]c(CO)co1, 9.560
methyl: Cc1nc(CO)co1, Cc1[nH+]c(CO)co1, 9.563
hydroxymethyl: OCc1coc(CO)n1, OCc1coc(CO)[nH+]1, 9.577
methylthio: CSc1nc(CO)co1, CSc1[nH+]c(CO)co1, 9.581
acetoxy: CC(=O)Oc1nc(CO)co1, CC(=O)Oc1[nH+]c(CO)co1, 9.591
ethyl: CCc1nc(CO)co1, CCc1[nH+]c(CO)co1, 9.653
phenyl: OCc1coc(-c2ccccc2)n1, OCc1coc(-c2ccccc2)[nH+]1, 9.683
isopropyl: CC(C)c1nc(CO)co1, CC(C)c1[nH+]c(CO)co1, 9.692
amino: Nc1nc(CO)co1, Nc1[nH+]c(CO)co1, 9.704
cyclopropyl: OCc1coc(C2CC2)n1, OCc1coc(C2CC2)[nH+]1, 9.722
tert-butyl: CC(C)(C)c1nc(CO)co1, CC(C)(C)c1[nH+]c(CO)co1, 9.738
aminomethyl: NCc1nc(CO)co1, NCc1[nH+]c(CO)co1, 9.751
benzyl: OCc1coc(Cc2ccccc2)n1, OCc1coc(Cc2ccccc2)[nH+]1, 9.778
acetamido: CC(=O)Nc1nc(CO)co1, CC(=O)Nc1[nH+]c(CO)co1, 9.824
dimethylamino: CN(C)c1nc(CO)co1, CN(C)c1[nH+]c(CO)co1, 9.984

cyanomethyl: CN(C)C(=O)CCC(=O)CC#N, CN(C)C(=[OH+])CCC(=O)CC#N, 9.529
acetyl: CC(=O)C(=O)CCC(=O)N(C)C, CC(=O)C(=O)CCC(=[OH+])N(C)C, 9.657
hydroxymethyl: CN(C)C(=O)CCC(=O)CO, CN(C)C(=[OH+])CCC(=O)CO, 9.739
H: CN(C)C(=O)CCC=O, CN(C)C(=[OH+])CCC=O, 9.739
4-cyanophenyl: CN(C)C(=O)CCC(=O)c1ccc(C#N)cc1, CN(C)C(=[OH+])CCC(=O)c1ccc(C#N)cc1, 9.760
methyl: CC(=O)CCC(=O)N(C)C, CC(=O)CCC(=[OH+])N(C)C, 9.886